## Electron affinities of radicals, computed (gas phase, 298.15 K, machine-learned potential, ±0.03 eV)

radical,anion,electron affinity (eV)
[CH2]C(=O)Nc1ccc2ccc(Br)cc2n1,[CH2-]C(=O)Nc1ccc2ccc(Br)cc2n1,2.356
CC(=O)[N]c1ccc2ccc(Br)cc2n1,CC(=O)[N-]c1ccc2ccc(Br)cc2n1,3.268